Enthalpies of isomers, calculated (isolated molecules, 298.15 K)

C10H12ClN (±0.2 kcal/mol)

isomer,relative enthalpy (kcal/mol)
C/C(=C/CCl)c1ccc(N)cc1,0.0
C/C(=C\CCl)c1ccc(N)cc1,1.1

C11H13NO (±0.2 kcal/mol)

isomer,relative enthalpy (kcal/mol)
CO/C=C/C=C/c1ccc(N)cc1,0.0
CO/C=C\C=C\c1ccc(N)cc1,1.2
CO/C=C/C=C\c1ccc(N)cc1,1.9
CO/C=C\C=C/c1ccc(N)cc1,3.4

C10H11BN4O4S (±0.9 kcal/mol)

isomer,relative enthalpy (kcal/mol)
COB(O)c1cnccc1S(=O)(=O)Nc1ccncn1,0.0
CS(=O)(=O)/C(=C/c1ccc(B(O)O)cc1)n1ncnn1,30.8

C15H21N3OSSi (±0.3 kcal/mol)

isomer,relative enthalpy (kcal/mol)
C[Si](C)(C)[C@H]1CCS[C@@H](/C=C\c2cccc3nn[nH]c23)O1,0.0
C[Si](C)(C)[C@H]1CCS[C@@H](/C=C/c2cccc3nn[nH]c23)O1,2.7
C[Si](C)(C)[C@H]1CCS[C@H](/C=C\c2cccc3nn[nH]c23)O1,2.8
C[Si](C)(C)[C@H]1CCS[C@H](/C=C/c2cccc3nn[nH]c23)O1,4.6

CH3NS (±0.17 kcal/mol)

isomer,relative enthalpy (kcal/mol)
NC=S,0.0
N=CS,8.9

C10H21N2OP (±0.2 kcal/mol)

isomer,relative enthalpy (kcal/mol)
CP(C)[C@H]1O[C@H]1NC[C@H]1CCCCN1,0.0
CP(C)[C@H]1O[C@@H]1NC[C@H]1CCCCN1,0.4
CP(C)[C@H]1O[C@H]1NC[C@@H]1CCCCN1,0.4
CP(C)[C@H]1O[C@@H]1NC[C@@H]1CCCCN1,1.1

C11H23B2NO6S (±0.3 kcal/mol)

isomer,relative enthalpy (kcal/mol)
CO[C@]1(O[C@H]2CN2)C[C@H](C(C)(C)C)S[C@H]1B(O)OB(O)O,0.0
CO[C@]1(O[C@H]2CN2)C[C@H](C(C)(C)C)S[C@@H]1B(O)OB(O)O,2.5
CO[C@]1(O[C@@H]2CN2)C[C@H](C(C)(C)C)S[C@H]1B(O)OB(O)O,5.0
CO[C@]1(O[C@@H]2CN2)C[C@H](C(C)(C)C)S[C@@H]1B(O)OB(O)O,7.1

C3H6BBrO2 (±0.17 kcal/mol)

isomer,relative enthalpy (kcal/mol)
C/C(Br)=C/B(O)O,0.0
C/C(Br)=C\B(O)O,1.9